Effects of one substituent (calculated, isolated molecules, 298.15 K, from a machine-learned potential, ±2 kJ/mol):

**Bond dissociation enthalpy**

substituent: molecule | product | bond dissociation enthalpy (kJ/mol)
isopropyl: CC(C)C1CN(C=O)CCO1 | CC(C)[C]1CN(C=O)CCO1 + [H] | 404.0
carboxy: O=CN1CCOC(C(=O)O)C1 | O=CN1CCO[C](C(=O)O)C1 + [H] | 371.7
aminomethyl: NCC1CN(C=O)CCO1 | NC[C]1CN(C=O)CCO1 + [H] | 405.4
tert-butyl: CC(C)(C)C1CN(C=O)CCO1 | CC(C)(C)[C]1CN(C=O)CCO1 + [H] | 403.6
carbamoyl: NC(=O)C1CN(C=O)CCO1 | NC(=O)[C]1CN(C=O)CCO1 + [H] | 378.3

allyl: C=CCCC(=O)OC(C)CC | C=CCCC(=O)O[CH]C + [CH2]C | 372.0
acetamido: CCC(C)OC(=O)CNC(C)=O | [CH2]C + C[CH]OC(=O)CNC(C)=O | 373.9
chloro: CCC(C)OC(=O)CCl | [CH2]C + C[CH]OC(=O)CCl | 373.6
cyclobutyl: CCC(C)OC(=O)CC1CCC1 | [CH2]C + C[CH]OC(=O)CC1CCC1 | 371.5
isopropyl: CCC(C)OC(=O)CC(C)C | [CH2]C + C[CH]OC(=O)CC(C)C | 371.7

**Loss of hydrogen from the alcohol**

substituent: molecule | product | reaction enthalpy (kJ/mol)
methoxycarbonyl: COC(=O)COC(=O)C(O)C(C)C | COC(=O)COC(=O)C(=O)C(C)C + [H][H] | 93.1
nitro: CC(C)C(O)C(=O)OC[N+](=O)[O-] | CC(C)C(=O)C(=O)OC[N+](=O)[O-] + [H][H] | 93.6
cyano: CC(C)C(O)C(=O)OCC#N | CC(C)C(=O)C(=O)OCC#N + [H][H] | 95.6
carbamoyl: CC(C)C(O)C(=O)OCC(N)=O | CC(C)C(=O)C(=O)OCC(N)=O + [H][H] | 88.1
acetyl: CC(=O)COC(=O)C(O)C(C)C | CC(=O)COC(=O)C(=O)C(C)C + [H][H] | 92.6